**Calculated geometry (isolated molecules, Å, at the energy minimum)**

36
C12H21NOS
H 1.61 0.82 -2.04
H 2.57 -1.78 1.11
C 2.80 -1.49 -1.00
H 2.29 -0.42 3.53
C -3.63 0.02 -0.18
N 2.18 0.72 2.02
C -0.43 1.12 0.83
H -0.53 1.08 1.92
C -1.31 -0.98 -1.30
H -1.65 -0.58 -2.25
S 1.14 -2.04 -1.44
C 2.85 -0.98 0.43
C -1.78 1.01 0.17
C -3.19 1.16 0.78
H -2.01 -1.03 0.73
H 0.19 -0.94 1.02
H 2.26 1.04 0.03
C 0.45 -0.09 0.39
H -1.37 -2.07 -1.36
H -3.21 0.82 1.81
H -3.91 0.42 -1.16
H -3.69 2.12 0.70
H 0.33 0.23 -3.09
H -4.39 -0.69 0.15
C -2.15 -0.43 -0.17
C 1.94 0.21 0.67
H 1.66 1.58 2.14
H 3.14 -0.74 -1.71
C 0.18 -0.53 -1.08
H -1.79 1.57 -0.77
O 1.56 -0.17 2.97
H 0.07 2.06 0.58
H -0.02 1.48 -1.89
H 3.87 -0.67 0.67
H 3.43 -2.37 -1.12
C 0.55 0.56 -2.08

Structure: C[C@]12C[C@@H]3CC[C@H]3C[C@@H]1[C@@H](NO)CCS2

27
C10H13NO2S
C 0.76 1.69 1.64
H 1.40 1.40 -0.40
C 0.57 1.40 0.29
H 0.44 -3.87 -0.06
C 2.13 2.01 2.17
C 0.24 -3.03 -1.98
H 0.51 -1.53 -0.48
C -1.63 1.45 2.00
H 0.10 -3.22 -3.03
H 1.15 -1.10 -2.08
O 0.21 1.20 -2.59
C -0.71 1.14 -0.19
H -2.81 0.99 0.26
H 2.90 1.52 1.58
N -0.90 -0.90 -1.96
H -2.47 1.48 2.67
H -0.21 1.93 3.54
S -0.94 0.73 -1.89
H 0.25 -5.07 -1.45
H -1.75 -1.31 -1.59
C -1.82 1.17 0.66
H 2.24 1.70 3.20
H 2.32 3.09 2.12
C -0.35 1.70 2.49
O -2.26 1.10 -2.26
C 0.31 -4.05 -1.12
C 0.33 -1.60 -1.56

Structure: C=CCNS(=O)(=O)c1cccc(C)c1

22
C9H12O
H -0.79 -2.11 -1.04
H -2.34 -0.39 -0.74
C -1.17 -0.64 1.06
H -1.65 0.19 1.58
C 2.57 0.44 -0.76
H 1.03 -2.14 0.78
H -3.07 -1.47 0.45
C 0.33 1.07 -0.06
H -0.96 2.35 1.09
H -1.01 -1.44 1.79
C 2.39 -0.83 -0.24
H 3.18 -1.57 -0.31
C -0.74 2.12 0.05
H -1.67 1.80 -0.42
H 1.70 2.38 -1.05
C 0.14 -0.22 0.46
H 3.51 0.71 -1.23
C -2.13 -1.17 -0.01
O -1.64 -2.33 -0.65
C 1.55 1.38 -0.66
C 1.18 -1.15 0.36
H -0.42 3.04 -0.44

Structure: Cc1ccccc1CCO